Calculated conformers (isolated molecules, atoms numbered as in the SMILES, hydrogens last, ±0.4 kJ/mol):

COC(=O)CN(CN)[C@@]1([N+](=O)[O-])C[C@@]1(Cl)C(C)(C)C

conformer,shape,ΔE (kJ/mol)
1,C1-O2-C3-O4 2°; O2-C3-C5-N6 156°; C3-C5-N6-C7 64°; C5-N6-C7-N8 -98°; N6-C7-N8-H27 -65°; hydrogen bond N8-H···O4 2.15 Å,0.00
2,C1-O2-C3-O4 0°; O2-C3-C5-N6 -170°; C3-C5-N6-C7 -74°; C5-N6-C7-N8 -64°; N6-C7-N8-H27 160°,8.20
3,C1-O2-C3-O4 1°; O2-C3-C5-N6 -176°; C3-C5-N6-C7 123°; C5-N6-C7-N8 -67°; N6-C7-N8-H27 79°,9.51
4,C1-O2-C3-O4 -1°; O2-C3-C5-N6 167°; C3-C5-N6-C7 132°; C5-N6-C7-N8 51°; N6-C7-N8-H27 58°; hydrogen bond N8-H···O11 2.14 Å,9.87
5,C1-O2-C3-O4 1°; O2-C3-C5-N6 -169°; C3-C5-N6-C7 -81°; C5-N6-C7-N8 173°; N6-C7-N8-H27 -138°,14.33

COC(=O)CN(CN)[C@@]1([N+](=O)[O-])C[C@]1(Cl)C(C)(C)C

conformer,shape,ΔE (kJ/mol)
1,C1-O2-C3-O4 0°; O2-C3-C5-N6 -178°; C3-C5-N6-C7 -73°; C5-N6-C7-N8 -68°; N6-C7-N8-H27 -63°,0.00
2,C1-O2-C3-O4 2°; O2-C3-C5-N6 148°; C3-C5-N6-C7 62°; C5-N6-C7-N8 -99°; N6-C7-N8-H27 78°; hydrogen bond N8-H···O4 2.15 Å,0.87
3,C1-O2-C3-O4 1°; O2-C3-C5-N6 163°; C3-C5-N6-C7 66°; C5-N6-C7-N8 62°; N6-C7-N8-H27 76°,4.18
4,C1-O2-C3-O4 1°; O2-C3-C5-N6 103°; C3-C5-N6-C7 -59°; C5-N6-C7-N8 -57°; N6-C7-N8-H27 62°,7.77

COC(=O)CNC(=O)COc1cc(Cl)no1

conformer,shape,ΔE (kJ/mol)
1,C1-O2-C3-O4 0°; O2-C3-C5-N6 -179°; C3-C5-N6-C7 -177°; C5-N6-C7-O8 1°; N6-C7-C9-O10 10°,0.00
2,C1-O2-C3-O4 0°; O2-C3-C5-N6 177°; C3-C5-N6-C7 -81°; C5-N6-C7-O8 -11°; N6-C7-C9-O10 -3°,0.44
3,C1-O2-C3-O4 0°; O2-C3-C5-N6 -172°; C3-C5-N6-C7 76°; C5-N6-C7-O8 11°; N6-C7-C9-O10 -18°,0.82
4,C1-O2-C3-O4 1°; O2-C3-C5-N6 173°; C3-C5-N6-C7 -80°; C5-N6-C7-O8 -12°; N6-C7-C9-O10 -4°,3.88
5,C1-O2-C3-O4 0°; O2-C3-C5-N6 171°; C3-C5-N6-C7 -77°; C5-N6-C7-O8 -11°; N6-C7-C9-O10 7°,4.29

COC(=O)CN[C@@H]1CC[C@@]2(C)SC[C@@H](N)[C@@H]2CC[C@@H]1N

conformer,shape,ΔE (kJ/mol)
1,C1-O2-C3-O4 1°; O2-C3-C5-N6 -162°; C3-C5-N6-C7 -158°; C5-N6-C7-C8 -65°; C13-C14-N15-H38 -65°,0.00
2,C1-O2-C3-O4 -1°; O2-C3-C5-N6 165°; C3-C5-N6-C7 -69°; C5-N6-C7-C8 -75°; C13-C14-N15-H38 69°,3.19
3,C1-O2-C3-O4 -1°; O2-C3-C5-N6 169°; C3-C5-N6-C7 -65°; C5-N6-C7-C8 -80°; C13-C14-N15-H38 -66°; hydrogen bond N6-H···N20 2.17 Å,5.61
4,C1-O2-C3-O4 -2°; O2-C3-C5-N6 -42°; C3-C5-N6-C7 179°; C5-N6-C7-C8 -64°; C13-C14-N15-H38 -54°,14.92
5,C1-O2-C3-O4 -1°; O2-C3-C5-N6 162°; C3-C5-N6-C7 153°; C5-N6-C7-C8 -160°; C13-C14-N15-H38 53°,16.15

COC(=O)CN[C@@H]1CC[C@@]2(C)SC[C@@H](N)[C@@H]2CC[C@H]1N

conformer,shape,ΔE (kJ/mol)
1,C1-O2-C3-O4 -1°; O2-C3-C5-N6 -47°; C3-C5-N6-C7 -54°; C5-N6-C7-C8 -59°; C13-C14-N15-H38 -54°,0.00
2,C1-O2-C3-O4 1°; O2-C3-C5-N6 37°; C3-C5-N6-C7 -165°; C5-N6-C7-C8 -60°; C13-C14-N15-H38 -49°,6.45
3,C1-O2-C3-O4 -1°; O2-C3-C5-N6 -168°; C3-C5-N6-C7 61°; C5-N6-C7-C8 -171°; C13-C14-N15-H38 -67°,6.95
4,C1-O2-C3-O4 0°; O2-C3-C5-N6 175°; C3-C5-N6-C7 77°; C5-N6-C7-C8 -146°; C13-C14-N15-H38 57°,8.10
5,C1-O2-C3-O4 1°; O2-C3-C5-N6 -152°; C3-C5-N6-C7 75°; C5-N6-C7-C8 55°; C13-C14-N15-H38 -171°; hydrogen bond N20-H···O4 2.13 Å,9.26

COC(=O)CN[C@@H]1CC[C@@]2(C)SC[C@H](N)[C@@H]2CC[C@H]1N

conformer,shape,ΔE (kJ/mol)
1,C1-O2-C3-O4 1°; O2-C3-C5-N6 -161°; C3-C5-N6-C7 -157°; C5-N6-C7-C8 62°; C13-C14-N15-H38 -40°; hydrogen bond N20-H···N6 2.11 Å,0.00
2,C1-O2-C3-O4 2°; O2-C3-C5-N6 36°; C3-C5-N6-C7 -169°; C5-N6-C7-C8 -73°; C13-C14-N15-H38 176°; hydrogen bond N6-H···N20 2.22 Å,5.45
3,C1-O2-C3-O4 2°; O2-C3-C5-N6 48°; C3-C5-N6-C7 175°; C5-N6-C7-C8 -176°; C13-C14-N15-H38 -54°,6.15
4,C1-O2-C3-O4 -1°; O2-C3-C5-N6 179°; C3-C5-N6-C7 65°; C5-N6-C7-C8 175°; C13-C14-N15-H38 167°,6.85
5,C1-O2-C3-O4 1°; O2-C3-C5-N6 -163°; C3-C5-N6-C7 -154°; C5-N6-C7-C8 -63°; C13-C14-N15-H38 62°,7.13